**Deprotonation enthalpies (calculated, isolated molecules, 298.15 K, from a machine-learned potential, ±3 kJ/mol)**

**CC(C)(C)COC(=O)c1cccc(O)c1**

ion formed	atom	deprotonation enthalpy (kJ/mol)
CC(C)(C)COC(=O)c1cccc([O-])c1	O	1435

**CC(C)(C)COC(=O)c1cccc(S)c1**

ion formed	atom	deprotonation enthalpy (kJ/mol)
CC(C)(C)COC(=O)c1cccc([S-])c1	S	1399